Bonds broken and formed, calculated (gas phase, 298.15 K, bond dissociation enthalpies in kJ/mol, from a machine-learned potential, ±2 kJ/mol)

CN=NCC(C)(C)C + OO → CC(C)(C)O + CN=NCO; broken C-C in CN=NCC(C)(C)C 316.1, O-O in OO 209.5; formed C-O in CC(C)(C)O 402.1, C-O in CN=NCO 362.1; ΔH 525.6 - 764.2 = -238.6 kJ/mol